Heats of reaction (computed, gas phase, 298.15 K, from a machine-learned potential, ±3 kJ/mol)

{"reaction": "NCOC(=O)NCBr + N -> NCNC(=O)OCN + Br", "type": "exchange of bromine for amino", "heat_of_reaction_kj_per_mol": 8.5}
{"reaction": "NCOC(=O)NCBr + Cl -> NCOC(=O)NCCl + Br", "type": "exchange of bromine for chlorine", "heat_of_reaction_kj_per_mol": 6.0}
{"reaction": "NCOC(=O)NCBr + O -> NCBr + NCOC(=O)O", "type": "hydrolysis of the C(=O)-N bond", "heat_of_reaction_kj_per_mol": 17.9}
{"reaction": "NCOC(=O)NCBr + ClCl -> NC(Cl)OC(=O)NCBr + Cl", "type": "chlorination of a saturated carbon", "heat_of_reaction_kj_per_mol": -119.4}
{"reaction": "NCOC(=O)NCBr + ClCl -> NCOC(=O)NC(Cl)Br + Cl", "type": "chlorination of a saturated carbon", "heat_of_reaction_kj_per_mol": -103.6}
{"reaction": "NCOC(=O)NCBr + O -> NCO + O=C(O)NCBr", "type": "hydrolysis of the C(=O)-O bond", "heat_of_reaction_kj_per_mol": 16.5}
{"reaction": "CC(=O)OOC(=O)Cc1ccco1 + [H][H] -> CC(=O)O + O=C(O)Cc1ccco1", "type": "reduction of the peroxide with hydrogen", "heat_of_reaction_kj_per_mol": -334.2}
{"reaction": "CC(=O)OOC(=O)Cc1ccco1 + ClCl -> O=C(CCl)OOC(=O)Cc1ccco1 + Cl", "type": "chlorination of a saturated carbon", "heat_of_reaction_kj_per_mol": -89.9}
{"reaction": "CC(=O)OOC(=O)Cc1ccco1 + O[N+](=O)[O-] -> CC(=O)OOC(=O)Cc1cc([N+](=O)[O-])co1 + O", "type": "nitration of the aromatic ring with nitric acid", "heat_of_reaction_kj_per_mol": -113.0}
{"reaction": "CC(=O)OOC(=O)Cc1ccco1 + C -> CC + O=COOC(=O)Cc1ccco1", "type": "exchange of groups with methane", "heat_of_reaction_kj_per_mol": 45.8}
{"reaction": "CC(=O)OOC(=O)Cc1ccco1 + O[N+](=O)[O-] -> CC(=O)OOC(=O)Cc1ccc([N+](=O)[O-])o1 + O", "type": "nitration of the aromatic ring with nitric acid", "heat_of_reaction_kj_per_mol": -106.0}
{"reaction": "CC(=O)OOC(=O)Cc1ccco1 + ClCl -> CC(=O)OOC(=O)Cc1ccc(Cl)o1 + Cl", "type": "chlorination of the aromatic ring", "heat_of_reaction_kj_per_mol": -110.7}
{"reaction": "CC(=O)OOC(=O)Cc1ccco1 + ClCl -> CC(=O)OOC(=O)C(Cl)c1ccco1 + Cl", "type": "chlorination of a saturated carbon", "heat_of_reaction_kj_per_mol": -97.9}
{"reaction": "CC(=O)OOC(=O)Cc1ccco1 + C -> CC(=O)OOC(C)=O + Cc1ccco1", "type": "exchange of groups with methane", "heat_of_reaction_kj_per_mol": -1.7}
{"reaction": "NC(=O)c1cnccc1C(=O)O + ClCl -> NC(=O)c1c(C(=O)O)ccnc1Cl + Cl", "type": "chlorination of the aromatic ring", "heat_of_reaction_kj_per_mol": -114.2}
{"reaction": "NC(=O)c1cnccc1C(=O)O + CN -> CNC(=O)c1ccncc1C(N)=O + O", "type": "condensation of the acid with methylamine", "heat_of_reaction_kj_per_mol": -39.9}
{"reaction": "NC(=O)c1cnccc1C(=O)O + O[N+](=O)[O-] -> NC(=O)c1cnc([N+](=O)[O-])cc1C(=O)O + O", "type": "nitration of the aromatic ring with nitric acid", "heat_of_reaction_kj_per_mol": -106.3}
{"reaction": "NC(=O)c1cnccc1C(=O)O + C -> Cc1ccncc1C(N)=O + O=CO", "type": "exchange of groups with methane", "heat_of_reaction_kj_per_mol": 21.6}
{"reaction": "NC(=O)c1cnccc1C(=O)O + C -> Cc1cnccc1C(=O)O + NC=O", "type": "exchange of groups with methane", "heat_of_reaction_kj_per_mol": 22.3}
{"reaction": "NC(=O)c1cnccc1C(=O)O + ClCl -> NC(=O)c1cncc(Cl)c1C(=O)O + Cl", "type": "chlorination of the aromatic ring", "heat_of_reaction_kj_per_mol": -103.1}
{"reaction": "NC(=O)c1cnccc1C(=O)O + CO -> COC(=O)c1ccncc1C(N)=O + O", "type": "esterification with methanol", "heat_of_reaction_kj_per_mol": -18.5}
{"reaction": "NC(=O)c1cnccc1C(=O)O -> NC(=O)c1cccnc1 + O=C=O", "type": "loss of carbon dioxide", "heat_of_reaction_kj_per_mol": -36.4}
{"reaction": "COC(=O)c1cc(N)nc(N)n1 + O[N+](=O)[O-] -> COC(=O)c1nc(N)nc(N)c1[N+](=O)[O-] + O", "type": "nitration of the aromatic ring with nitric acid", "heat_of_reaction_kj_per_mol": -114.6}
{"reaction": "COC(=O)c1cc(N)nc(N)n1 + O -> CO + Nc1cc(C(=O)O)nc(N)n1", "type": "hydrolysis of the C(=O)-O bond", "heat_of_reaction_kj_per_mol": 4.7}
{"reaction": "COC(=O)c1cc(N)nc(N)n1 + ClCl -> Nc1cc(C(=O)OCCl)nc(N)n1 + Cl", "type": "chlorination of a saturated carbon", "heat_of_reaction_kj_per_mol": -117.4}
{"reaction": "COC(=O)c1cc(N)nc(N)n1 + C -> COC=O + Cc1cc(N)nc(N)n1", "type": "exchange of groups with methane", "heat_of_reaction_kj_per_mol": 17.9}
{"reaction": "COC(=O)c1cc(N)nc(N)n1 + ClCl -> COC(=O)c1nc(N)nc(N)c1Cl + Cl", "type": "chlorination of the aromatic ring", "heat_of_reaction_kj_per_mol": -103.4}
{"reaction": "CSC=CCC(C)C + ClCl -> CSC=CC(Cl)C(C)C + Cl", "type": "chlorination of a saturated carbon", "heat_of_reaction_kj_per_mol": -129.0}
{"reaction": "CSC=CCC(C)C + C=CC=C -> CSC1CC=CCC1CC(C)C", "type": "Diels-Alder reaction with 1,3-butadiene", "heat_of_reaction_kj_per_mol": -156.6}
{"reaction": "CSC=CCC(C)C + O -> CSC(O)CCC(C)C", "type": "addition of water to the C=C bond", "heat_of_reaction_kj_per_mol": -41.5}
{"reaction": "CSC=CCC(C)C + C -> CCC + CCC=CSC", "type": "exchange of groups with methane", "heat_of_reaction_kj_per_mol": 20.5}
{"reaction": "CSC=CCC(C)C + Cl -> CSC(Cl)CCC(C)C", "type": "addition of hydrogen chloride to the C=C bond", "heat_of_reaction_kj_per_mol": -56.0}
{"reaction": "CSC=CCC(C)C + [H][H] -> CSCCCC(C)C", "type": "hydrogenation of the C=C bond", "heat_of_reaction_kj_per_mol": -111.4}
{"reaction": "CSC=CCC(C)C + C -> CC + CCCC=CSC", "type": "exchange of groups with methane", "heat_of_reaction_kj_per_mol": 18.9}
{"reaction": "CSC=CCC(C)C + Cl -> CSCC(Cl)CC(C)C", "type": "addition of hydrogen chloride to the C=C bond", "heat_of_reaction_kj_per_mol": -56.0}
{"reaction": "Cc1cccc(COc2ccccc2)c1 + ClCl -> ClCc1cccc(COc2ccccc2)c1 + Cl", "type": "chlorination of a saturated carbon", "heat_of_reaction_kj_per_mol": -113.4}
{"reaction": "Cc1cccc(COc2ccccc2)c1 + O[N+](=O)[O-] -> Cc1cc(COc2ccccc2)ccc1[N+](=O)[O-] + O", "type": "nitration of the aromatic ring with nitric acid", "heat_of_reaction_kj_per_mol": -120.5}
{"reaction": "Cc1cccc(COc2ccccc2)c1 + O[N+](=O)[O-] -> Cc1cccc(COc2ccccc2[N+](=O)[O-])c1 + O", "type": "nitration of the aromatic ring with nitric acid", "heat_of_reaction_kj_per_mol": -108.8}
{"reaction": "Cc1cccc(COc2ccccc2)c1 + C -> COc1ccccc1 + Cc1cccc(C)c1", "type": "exchange of groups with methane", "heat_of_reaction_kj_per_mol": 19.2}
{"reaction": "Cc1cccc(COc2ccccc2)c1 + ClCl -> Cc1cccc(COc2ccc(Cl)cc2)c1 + Cl", "type": "chlorination of the aromatic ring", "heat_of_reaction_kj_per_mol": -122.1}
{"reaction": "Cc1cccc(COc2ccccc2)c1 + ClCl -> Cc1cccc(C(Cl)Oc2ccccc2)c1 + Cl", "type": "chlorination of a saturated carbon", "heat_of_reaction_kj_per_mol": -130.2}
{"reaction": "Cc1cccc(COc2ccccc2)c1 + ClCl -> Cc1ccc(Cl)c(COc2ccccc2)c1 + Cl", "type": "chlorination of the aromatic ring", "heat_of_reaction_kj_per_mol": -125.4}